Bond lengths and angles (calculated, isolated molecules, atoms numbered as in the SMILES, hydrogens last):

**CC(=O)Nc1cc(/N=C/c2nc(NO)n[nH]2)ccc1S**

{"bond": "C1-C2", "length_angstrom": 1.509}
{"bond": "C2=O3", "length_angstrom": 1.215}
{"bond": "C2-N4", "length_angstrom": 1.373}
{"bond": "N4-C5", "length_angstrom": 1.396}
{"bond": "C5:C6", "length_angstrom": 1.395}
{"bond": "C6:C7", "length_angstrom": 1.394}
{"bond": "C7-N8", "length_angstrom": 1.410}
{"bond": "N8=C9", "length_angstrom": 1.276}
{"bond": "C9-C10", "length_angstrom": 1.454}
{"bond": "C10:N11", "length_angstrom": 1.324}
{"bond": "N11:C12", "length_angstrom": 1.353}
{"bond": "C12-N13", "length_angstrom": 1.396}
{"bond": "N13-O14", "length_angstrom": 1.427}
{"bond": "C12:N15", "length_angstrom": 1.325}
{"bond": "N15:N16", "length_angstrom": 1.350}
{"bond": "C7:C17", "length_angstrom": 1.393}
{"bond": "C17:C18", "length_angstrom": 1.386}
{"bond": "C18:C19", "length_angstrom": 1.392}
{"bond": "C19-S20", "length_angstrom": 1.777}
{"bond": "C19:C5", "length_angstrom": 1.408}
{"bond": "N16:C10", "length_angstrom": 1.341}
{"bond": "C1-H21", "length_angstrom": 1.086}
{"bond": "C1-H22", "length_angstrom": 1.088}
{"bond": "C1-H23", "length_angstrom": 1.089}
{"bond": "N4-H24", "length_angstrom": 1.008}
{"bond": "C6-H25", "length_angstrom": 1.077}
{"bond": "C9-H26", "length_angstrom": 1.090}
{"bond": "N13-H27", "length_angstrom": 1.012}
{"bond": "O14-H28", "length_angstrom": 0.960}
{"bond": "N16-H29", "length_angstrom": 1.005}
{"bond": "C17-H30", "length_angstrom": 1.080}
{"bond": "C18-H31", "length_angstrom": 1.080}
{"bond": "S20-H32", "length_angstrom": 1.341}

{"angle": "C1-C2-O3", "value_degrees": 122.0}
{"angle": "C1-C2-N4", "value_degrees": 114.0}
{"angle": "O3-C2-N4", "value_degrees": 124.0}
{"angle": "C2-N4-C5", "value_degrees": 128.5}
{"angle": "N4-C5-C6", "value_degrees": 122.6}
{"angle": "N4-C5-C19", "value_degrees": 118.0}
{"angle": "C6-C5-C19", "value_degrees": 119.4}
{"angle": "C5-C6-C7", "value_degrees": 119.9}
{"angle": "C6-C7-N8", "value_degrees": 121.7}
{"angle": "C6-C7-C17", "value_degrees": 120.8}
{"angle": "N8-C7-C17", "value_degrees": 117.5}
{"angle": "C7-N8-C9", "value_degrees": 118.5}
{"angle": "N8-C9-C10", "value_degrees": 119.1}
{"angle": "C9-C10-N11", "value_degrees": 126.3}

**CC(=O)Nc1cc(NC(=O)N[C@@H]2CCC[C@@H]3OC[C@@H](N)[C@@H]32)n[nH]1**

{"bond": "C1-C2", "length_angstrom": 1.506}
{"bond": "C2=O3", "length_angstrom": 1.219}
{"bond": "C2-N4", "length_angstrom": 1.365}
{"bond": "N4-C5", "length_angstrom": 1.392}
{"bond": "C5:C6", "length_angstrom": 1.380}
{"bond": "C6:C7", "length_angstrom": 1.409}
{"bond": "C7-N8", "length_angstrom": 1.389}
{"bond": "N8-C9", "length_angstrom": 1.377}
{"bond": "C9=O10", "length_angstrom": 1.220}
{"bond": "C9-N11", "length_angstrom": 1.369}
{"bond": "N11-C12", "length_angstrom": 1.457}
{"bond": "C12-C13", "length_angstrom": 1.527}
{"bond": "C13-C14", "length_angstrom": 1.524}
{"bond": "C14-C15", "length_angstrom": 1.524}
{"bond": "C15-C16", "length_angstrom": 1.513}
{"bond": "C16-O17", "length_angstrom": 1.434}
{"bond": "O17-C18", "length_angstrom": 1.429}
{"bond": "C18-C19", "length_angstrom": 1.544}
{"bond": "C19-N20", "length_angstrom": 1.465}
{"bond": "C19-C21", "length_angstrom": 1.533}
{"bond": "C7:N22", "length_angstrom": 1.326}
{"bond": "N22:N23", "length_angstrom": 1.355}
{"bond": "N23:C5", "length_angstrom": 1.342}
{"bond": "C21-C12", "length_angstrom": 1.538}
{"bond": "C21-C16", "length_angstrom": 1.528}
{"bond": "C1-H24", "length_angstrom": 1.086}
{"bond": "C1-H25", "length_angstrom": 1.088}
{"bond": "C1-H26", "length_angstrom": 1.087}
{"bond": "N4-H27", "length_angstrom": 1.003}
{"bond": "C6-H28", "length_angstrom": 1.072}
{"bond": "N8-H29", "length_angstrom": 1.006}
{"bond": "N11-H30", "length_angstrom": 1.008}
{"bond": "C12-H31", "length_angstrom": 1.088}
{"bond": "C13-H32", "length_angstrom": 1.094}
{"bond": "C13-H33", "length_angstrom": 1.090}
{"bond": "C14-H34", "length_angstrom": 1.090}
{"bond": "C14-H35", "length_angstrom": 1.092}
{"bond": "C15-H36", "length_angstrom": 1.093}
{"bond": "C15-H37", "length_angstrom": 1.090}
{"bond": "C16-H38", "length_angstrom": 1.095}
{"bond": "C18-H39", "length_angstrom": 1.093}
{"bond": "C18-H40", "length_angstrom": 1.089}
{"bond": "C19-H41", "length_angstrom": 1.093}
{"bond": "N20-H42", "length_angstrom": 1.013}
{"bond": "N20-H43", "length_angstrom": 1.013}
{"bond": "C21-H44", "length_angstrom": 1.092}
{"bond": "N23-H45", "length_angstrom": 1.005}

{"angle": "C1-C2-O3", "value_degrees": 122.4}
{"angle": "C1-C2-N4", "value_degrees": 115.4}
{"angle": "O3-C2-N4", "value_degrees": 122.3}
{"angle": "C2-N4-C5", "value_degrees": 124.9}
{"angle": "N4-C5-C6", "value_degrees": 128.7}
{"angle": "N4-C5-N23", "value_degrees": 123.1}
{"angle": "C6-C5-N23", "value_degrees": 108.2}
{"angle": "C5-C6-C7", "value_degrees": 102.8}
{"angle": "C6-C7-N8", "value_degrees": 129.4}
{"angle": "C6-C7-N22", "value_degrees": 113.0}
{"angle": "N8-C7-N22", "value_degrees": 117.6}
{"angle": "C7-N8-C9", "value_degrees": 124.7}
{"angle": "N8-C9-O10", "value_degrees": 122.9}
{"angle": "N8-C9-N11", "value_degrees": 113.1}

**CC(=O)Nc1cc(NC(=O)N[C@@H]2CCC[C@H]3OC[C@@H](N)[C@@H]23)n[nH]1**

{"bond": "C1-C2", "length_angstrom": 1.505}
{"bond": "C2=O3", "length_angstrom": 1.219}
{"bond": "C2-N4", "length_angstrom": 1.366}
{"bond": "N4-C5", "length_angstrom": 1.392}
{"bond": "C5:C6", "length_angstrom": 1.380}
{"bond": "C6:C7", "length_angstrom": 1.408}
{"bond": "C7-N8", "length_angstrom": 1.390}
{"bond": "N8-C9", "length_angstrom": 1.373}
{"bond": "C9=O10", "length_angstrom": 1.222}
{"bond": "C9-N11", "length_angstrom": 1.365}
{"bond": "N11-C12", "length_angstrom": 1.454}
{"bond": "C12-C13", "length_angstrom": 1.525}
{"bond": "C13-C14", "length_angstrom": 1.539}
{"bond": "C14-C15", "length_angstrom": 1.534}
{"bond": "C15-C16", "length_angstrom": 1.514}
{"bond": "C16-O17", "length_angstrom": 1.426}
{"bond": "O17-C18", "length_angstrom": 1.418}
{"bond": "C18-C19", "length_angstrom": 1.519}
{"bond": "C19-N20", "length_angstrom": 1.458}
{"bond": "C19-C21", "length_angstrom": 1.537}
{"bond": "C7:N22", "length_angstrom": 1.326}
{"bond": "N22:N23", "length_angstrom": 1.355}
{"bond": "N23:C5", "length_angstrom": 1.342}
{"bond": "C21-C12", "length_angstrom": 1.530}
{"bond": "C21-C16", "length_angstrom": 1.546}
{"bond": "C1-H24", "length_angstrom": 1.088}
{"bond": "C1-H25", "length_angstrom": 1.089}
{"bond": "C1-H26", "length_angstrom": 1.086}
{"bond": "N4-H27", "length_angstrom": 1.004}
{"bond": "C6-H28", "length_angstrom": 1.072}
{"bond": "N8-H29", "length_angstrom": 1.005}
{"bond": "N11-H30", "length_angstrom": 1.006}
{"bond": "C12-H31", "length_angstrom": 1.088}
{"bond": "C13-H32", "length_angstrom": 1.090}
{"bond": "C13-H33", "length_angstrom": 1.095}
{"bond": "C14-H34", "length_angstrom": 1.090}
{"bond": "C14-H35", "length_angstrom": 1.090}
{"bond": "C15-H36", "length_angstrom": 1.090}
{"bond": "C15-H37", "length_angstrom": 1.089}
{"bond": "C16-H38", "length_angstrom": 1.096}
{"bond": "C18-H39", "length_angstrom": 1.089}
{"bond": "C18-H40", "length_angstrom": 1.096}
{"bond": "C19-H41", "length_angstrom": 1.096}
{"bond": "N20-H42", "length_angstrom": 1.011}
{"bond": "N20-H43", "length_angstrom": 1.014}
{"bond": "C21-H44", "length_angstrom": 1.095}
{"bond": "N23-H45", "length_angstrom": 1.005}

{"angle": "C1-C2-O3", "value_degrees": 122.5}
{"angle": "C1-C2-N4", "value_degrees": 115.3}
{"angle": "O3-C2-N4", "value_degrees": 122.2}
{"angle": "C2-N4-C5", "value_degrees": 124.9}
{"angle": "N4-C5-C6", "value_degrees": 128.7}
{"angle": "N4-C5-N23", "value_degrees": 123.2}
{"angle": "C6-C5-N23", "value_degrees": 108.2}
{"angle": "C5-C6-C7", "value_degrees": 102.8}
{"angle": "C6-C7-N8", "value_degrees": 129.6}
{"angle": "C6-C7-N22", "value_degrees": 113.1}
{"angle": "N8-C7-N22", "value_degrees": 117.4}
{"angle": "C7-N8-C9", "value_degrees": 124.9}
{"angle": "N8-C9-O10", "value_degrees": 122.7}
{"angle": "N8-C9-N11", "value_degrees": 113.9}

**CC(=O)Nc1cc(NC(=O)c2ccc[nH]2)cc(C(C)C)c1**

{"bond": "C1-C2", "length_angstrom": 1.511}
{"bond": "C2=O3", "length_angstrom": 1.216}
{"bond": "C2-N4", "length_angstrom": 1.369}
{"bond": "N4-C5", "length_angstrom": 1.406}
{"bond": "C5:C6", "length_angstrom": 1.399}
{"bond": "C6:C7", "length_angstrom": 1.387}
{"bond": "C7-N8", "length_angstrom": 1.404}
{"bond": "N8-C9", "length_angstrom": 1.363}
{"bond": "C9=O10", "length_angstrom": 1.224}
{"bond": "C9-C11", "length_angstrom": 1.469}
{"bond": "C11:C12", "length_angstrom": 1.383}
{"bond": "C12:C13", "length_angstrom": 1.414}
{"bond": "C13:C14", "length_angstrom": 1.379}
{"bond": "C14:N15", "length_angstrom": 1.358}
{"bond": "C7:C16", "length_angstrom": 1.399}
{"bond": "C16:C17", "length_angstrom": 1.386}
{"bond": "C17-C18", "length_angstrom": 1.512}
{"bond": "C18-C19", "length_angstrom": 1.528}
{"bond": "C18-C20", "length_angstrom": 1.528}
{"bond": "C17:C21", "length_angstrom": 1.398}
{"bond": "C21:C5", "length_angstrom": 1.390}
{"bond": "N15:C11", "length_angstrom": 1.364}
{"bond": "C1-H22", "length_angstrom": 1.089}
{"bond": "C1-H23", "length_angstrom": 1.088}
{"bond": "C1-H24", "length_angstrom": 1.086}
{"bond": "N4-H25", "length_angstrom": 1.005}
{"bond": "C6-H26", "length_angstrom": 1.078}
{"bond": "N8-H27", "length_angstrom": 1.005}
{"bond": "C12-H28", "length_angstrom": 1.077}
{"bond": "C13-H29", "length_angstrom": 1.075}
{"bond": "C14-H30", "length_angstrom": 1.075}
{"bond": "N15-H31", "length_angstrom": 1.005}
{"bond": "C16-H32", "length_angstrom": 1.084}
{"bond": "C18-H33", "length_angstrom": 1.093}
{"bond": "C19-H34", "length_angstrom": 1.090}
{"bond": "C19-H35", "length_angstrom": 1.090}
{"bond": "C19-H36", "length_angstrom": 1.089}
{"bond": "C20-H37", "length_angstrom": 1.090}
{"bond": "C20-H38", "length_angstrom": 1.090}
{"bond": "C20-H39", "length_angstrom": 1.089}
{"bond": "C21-H40", "length_angstrom": 1.077}

{"angle": "C1-C2-O3", "value_degrees": 121.7}
{"angle": "C1-C2-N4", "value_degrees": 114.1}
{"angle": "O3-C2-N4", "value_degrees": 124.1}
{"angle": "C2-N4-C5", "value_degrees": 128.9}
{"angle": "N4-C5-C6", "value_degrees": 115.6}
{"angle": "N4-C5-C21", "value_degrees": 123.2}
{"angle": "C6-C5-C21", "value_degrees": 121.2}
{"angle": "C5-C6-C7", "value_degrees": 119.1}
{"angle": "C6-C7-N8", "value_degrees": 123.1}
{"angle": "C6-C7-C16", "value_degrees": 120.0}
{"angle": "N8-C7-C16", "value_degrees": 117.0}
{"angle": "C7-N8-C9", "value_degrees": 128.7}
{"angle": "N8-C9-O10", "value_degrees": 124.7}
{"angle": "N8-C9-C11", "value_degrees": 114.7}

**CC(=O)Nc1cc(N[C@@H](C)c2cc[nH]c2)on1**

{"bond": "C1-C2", "length_angstrom": 1.509}
{"bond": "C2=O3", "length_angstrom": 1.213}
{"bond": "C2-N4", "length_angstrom": 1.372}
{"bond": "N4-C5", "length_angstrom": 1.387}
{"bond": "C5:C6", "length_angstrom": 1.415}
{"bond": "C6:C7", "length_angstrom": 1.367}
{"bond": "C7-N8", "length_angstrom": 1.356}
{"bond": "N8-C9", "length_angstrom": 1.466}
{"bond": "C9-C10", "length_angstrom": 1.521}
{"bond": "C9-C11", "length_angstrom": 1.497}
{"bond": "C11:C12", "length_angstrom": 1.426}
{"bond": "C12:C13", "length_angstrom": 1.371}
{"bond": "C13:N14", "length_angstrom": 1.368}
{"bond": "N14:C15", "length_angstrom": 1.368}
{"bond": "C7:O16", "length_angstrom": 1.340}
{"bond": "O16:N17", "length_angstrom": 1.412}
{"bond": "N17:C5", "length_angstrom": 1.311}
{"bond": "C15:C11", "length_angstrom": 1.375}
{"bond": "C1-H18", "length_angstrom": 1.085}
{"bond": "C1-H19", "length_angstrom": 1.088}
{"bond": "C1-H20", "length_angstrom": 1.089}
{"bond": "N4-H21", "length_angstrom": 1.006}
{"bond": "C6-H22", "length_angstrom": 1.071}
{"bond": "N8-H23", "length_angstrom": 1.006}
{"bond": "C9-H24", "length_angstrom": 1.096}
{"bond": "C10-H25", "length_angstrom": 1.088}
{"bond": "C10-H26", "length_angstrom": 1.089}
{"bond": "C10-H27", "length_angstrom": 1.089}
{"bond": "C12-H28", "length_angstrom": 1.077}
{"bond": "C13-H29", "length_angstrom": 1.075}
{"bond": "N14-H30", "length_angstrom": 1.002}
{"bond": "C15-H31", "length_angstrom": 1.075}

{"angle": "C1-C2-O3", "value_degrees": 122.8}
{"angle": "C1-C2-N4", "value_degrees": 114.0}
{"angle": "O3-C2-N4", "value_degrees": 123.2}
{"angle": "C2-N4-C5", "value_degrees": 125.9}
{"angle": "N4-C5-C6", "value_degrees": 129.0}
{"angle": "N4-C5-N17", "value_degrees": 117.1}
{"angle": "C6-C5-N17", "value_degrees": 113.9}
{"angle": "C5-C6-C7", "value_degrees": 102.0}
{"angle": "C6-C7-N8", "value_degrees": 132.7}
{"angle": "C6-C7-O16", "value_degrees": 111.1}
{"angle": "N8-C7-O16", "value_degrees": 116.2}
{"angle": "C7-N8-C9", "value_degrees": 119.3}
{"angle": "N8-C9-C10", "value_degrees": 110.3}
{"angle": "N8-C9-C11", "value_degrees": 108.6}

**CC(=O)Nc1cc(N[C@@H](/C=N/c2ncns2)c2ncon2)no1**

{"bond": "C1-C2", "length_angstrom": 1.506}
{"bond": "C2=O3", "length_angstrom": 1.210}
{"bond": "C2-N4", "length_angstrom": 1.378}
{"bond": "N4-C5", "length_angstrom": 1.377}
{"bond": "C5:C6", "length_angstrom": 1.353}
{"bond": "C6:C7", "length_angstrom": 1.426}
{"bond": "C7-N8", "length_angstrom": 1.370}
{"bond": "N8-C9", "length_angstrom": 1.431}
{"bond": "C9-C10", "length_angstrom": 1.503}
{"bond": "C10=N11", "length_angstrom": 1.274}
{"bond": "N11-C12", "length_angstrom": 1.395}
{"bond": "C12:N13", "length_angstrom": 1.312}
{"bond": "N13:C14", "length_angstrom": 1.359}
{"bond": "C14:N15", "length_angstrom": 1.316}
{"bond": "N15:S16", "length_angstrom": 1.645}
{"bond": "C9-C17", "length_angstrom": 1.510}
{"bond": "C17:N18", "length_angstrom": 1.377}
{"bond": "N18:C19", "length_angstrom": 1.291}
{"bond": "C19:O20", "length_angstrom": 1.330}
{"bond": "O20:N21", "length_angstrom": 1.400}
{"bond": "C7:N22", "length_angstrom": 1.313}
{"bond": "N22:O23", "length_angstrom": 1.414}
{"bond": "O23:C5", "length_angstrom": 1.338}
{"bond": "S16:C12", "length_angstrom": 1.709}
{"bond": "N21:C17", "length_angstrom": 1.301}
{"bond": "C1-H24", "length_angstrom": 1.088}
{"bond": "C1-H25", "length_angstrom": 1.089}
{"bond": "C1-H26", "length_angstrom": 1.085}
{"bond": "N4-H27", "length_angstrom": 1.005}
{"bond": "C6-H28", "length_angstrom": 1.071}
{"bond": "N8-H29", "length_angstrom": 1.006}
{"bond": "C9-H30", "length_angstrom": 1.094}
{"bond": "C10-H31", "length_angstrom": 1.089}
{"bond": "C14-H32", "length_angstrom": 1.079}
{"bond": "C19-H33", "length_angstrom": 1.076}

{"angle": "C1-C2-O3", "value_degrees": 123.5}
{"angle": "C1-C2-N4", "value_degrees": 114.4}
{"angle": "O3-C2-N4", "value_degrees": 122.0}
{"angle": "C2-N4-C5", "value_degrees": 124.0}
{"angle": "N4-C5-C6", "value_degrees": 134.2}
{"angle": "N4-C5-O23", "value_degrees": 113.7}
{"angle": "C6-C5-O23", "value_degrees": 112.1}
{"angle": "C5-C6-C7", "value_degrees": 102.0}
{"angle": "C6-C7-N8", "value_degrees": 126.3}
{"angle": "C6-C7-N22", "value_degrees": 113.2}
{"angle": "N8-C7-N22", "value_degrees": 120.5}
{"angle": "C7-N8-C9", "value_degrees": 118.8}
{"angle": "N8-C9-C10", "value_degrees": 110.9}
{"angle": "N8-C9-C17", "value_degrees": 114.6}